Conformers, computed (isolated molecules, atoms numbered as in the SMILES, hydrogens last, machine-learned potential, ±0.1 kcal/mol)

NC[C@H]1CCCN[C@@H]2CNN(CC(=O)c3ccccn3)[C@@H]12:

conformer,shape,relative energy (kcal/mol)
1,H22-N1-C2-C3 65°; N1-C2-C3-C4 73°; N10-N11-C12-C13 144°; N11-C12-C13-O14 109°; C12-C13-C15-C16 159°,0.00
2,H22-N1-C2-C3 -83°; N1-C2-C3-C4 -64°; N10-N11-C12-C13 75°; N11-C12-C13-O14 6°; C12-C13-C15-C16 176°,1.30
3,H22-N1-C2-C3 170°; N1-C2-C3-C4 62°; N10-N11-C12-C13 -70°; N11-C12-C13-O14 -2°; C12-C13-C15-C16 -177°,4.88
4,H22-N1-C2-C3 59°; N1-C2-C3-C4 65°; N10-N11-C12-C13 -70°; N11-C12-C13-O14 0°; C12-C13-C15-C16 -174°,5.02
5,H22-N1-C2-C3 -176°; N1-C2-C3-C4 90°; N10-N11-C12-C13 -170°; N11-C12-C13-O14 -10°; C12-C13-C15-C16 174°,5.53

CO[C@]1(N(C)c2cccc3nc[nH]c23)COCC[C@H]1CCO:

conformer,shape,relative energy (kcal/mol)
1,C1-O2-C3-N4 -177°; O2-C3-N4-C5 -67°; C3-N4-C6-C7 121°; C18-C19-C20-C21 -80°; C19-C20-C21-O22 -64°; O2 on C3 equatorial; N4 on C3 axial; C20 on C19 equatorial; hydrogen bond N13-H···O2 1.97 Å,0.00
2,C1-O2-C3-N4 -170°; O2-C3-N4-C5 -68°; C3-N4-C6-C7 121°; C18-C19-C20-C21 -80°; C19-C20-C21-O22 -177°; O2 on C3 equatorial; N4 on C3 axial; C20 on C19 equatorial; hydrogen bond N13-H···O2 1.99 Å,1.92
3,C1-O2-C3-N4 163°; O2-C3-N4-C5 177°; C3-N4-C6-C7 -81°; C18-C19-C20-C21 -152°; C19-C20-C21-O22 -70°; hydrogen bond N13-H···O22 1.95 Å; hydrogen bond O22-H···O2 1.77 Å,2.21
4,C1-O2-C3-N4 66°; O2-C3-N4-C5 46°; C3-N4-C6-C7 118°; C18-C19-C20-C21 -61°; C19-C20-C21-O22 -57°; hydrogen bond N13-H···O16 1.91 Å,3.46
5,C1-O2-C3-N4 102°; O2-C3-N4-C5 170°; C3-N4-C6-C7 -98°; C18-C19-C20-C21 -57°; C19-C20-C21-O22 -54°; O2 on C3 equatorial; N4 on C3 axial; C20 on C19 equatorial,4.85

O=C(N[C@H]1CCCSC1)[C@H]1CCCN1:

conformer,shape,relative energy (kcal/mol)
1,O1-C2-N3-C4 4°; C2-N3-C4-C5 82°; O1-C2-C10-C11 65°; N3 on C4 axial; hydrogen bond N3-H···N14 2.14 Å,0.00
2,O1-C2-N3-C4 -1°; C2-N3-C4-C5 -63°; O1-C2-C10-C11 52°; N3 on C4 equatorial; hydrogen bond N3-H···N14 2.10 Å,1.96
3,O1-C2-N3-C4 2°; C2-N3-C4-C5 160°; O1-C2-C10-C11 31°; N3 on C4 equatorial,3.63
4,O1-C2-N3-C4 7°; C2-N3-C4-C5 79°; O1-C2-C10-C11 -110°; N3 on C4 equatorial,4.20

NN[C@H]1OC[C@H]1C(=O)O:

conformer,shape,relative energy (kcal/mol)
1,H10-N1-N2-C3 -83°; N1-N2-C3-O4 -33°; C5-C6-C7-O8 13°; C6-C7-O9-H17 -177°; hydrogen bond N1-H···O8 2.29 Å,0.00
2,H10-N1-N2-C3 83°; N1-N2-C3-O4 62°; C5-C6-C7-O8 27°; C6-C7-O9-H17 -177°,0.11
3,H10-N1-N2-C3 -83°; N1-N2-C3-O4 73°; C5-C6-C7-O8 28°; C6-C7-O9-H17 -177°,0.12
4,H10-N1-N2-C3 81°; N1-N2-C3-O4 -54°; C5-C6-C7-O8 -23°; C6-C7-O9-H17 177°,0.45
5,H10-N1-N2-C3 84°; N1-N2-C3-O4 63°; C5-C6-C7-O8 -145°; C6-C7-O9-H17 178°,1.57

NN[C@H]1OC[C@@H]1C(=O)O:

conformer,shape,relative energy (kcal/mol)
1,H10-N1-N2-C3 -89°; N1-N2-C3-O4 -43°; C5-C6-C7-O8 -53°; C6-C7-O9-H17 -180°,0.00
2,H10-N1-N2-C3 -34°; N1-N2-C3-O4 63°; C5-C6-C7-O8 -55°; C6-C7-O9-H17 -180°,0.79
3,H10-N1-N2-C3 79°; N1-N2-C3-O4 -52°; C5-C6-C7-O8 19°; C6-C7-O9-H17 1°,2.62
4,H10-N1-N2-C3 -87°; N1-N2-C3-O4 -174°; C5-C6-C7-O8 -5°; C6-C7-O9-H17 177°,3.75
5,H10-N1-N2-C3 -90°; N1-N2-C3-O4 -179°; C5-C6-C7-O8 -148°; C6-C7-O9-H17 180°,4.30

CC#C/C=C(/c1ccco1)C1CC1:

conformer,shape,relative energy (kcal/mol)
1,C4-C5-C6-C7 -180°; C4-C5-C11-C12 47°,0.00
2,C4-C5-C6-C7 -21°; C4-C5-C11-C12 49°,2.40